Computed reaction enthalpies from bond strengths (gas phase, 298.15 K, bond dissociation enthalpies in kJ/mol, ±2 kJ/mol)

O=CC1CCCC([N+](=O)[O-])C1 + OO -> O + O=C(O)C1CCCC([N+](=O)[O-])C1; broken H-C in O=CC1CCCC([N+](=O)[O-])C1 375.5, O-O in OO 209.5; formed H-O in O 496.4, C-O in O=C(O)C1CCCC([N+](=O)[O-])C1 458.4; ΔH 585.0 - 954.8 = -369.8 kJ/mol